Reaction enthalpies from bond strengths, calculated (gas phase, 298.15 K, bond dissociation enthalpies in kJ/mol, ±1.9 kJ/mol):

CC#CCC(N)N + water (O) -> CC#CCC(N)O + ammonia (N): ΔH -2.0 kJ/mol
  broken: C-N in CC#CCC(N)N 351.0, O-H in water (O) 496.4
  formed: C-O in CC#CCC(N)O 400.8, N-H in ammonia (N) 448.6

CCCC(N)CCl + hydrogen bromide (Br) -> CCCC(N)Br + chloromethane (CCl): ΔH 5.9 kJ/mol
  broken: C-C in CCCC(N)CCl 347.9, Br-H in hydrogen bromide (Br) 364.7
  formed: C-Br in CCCC(N)Br 291.9, C-H in chloromethane (CCl) 414.8